Electron affinities of radicals, computed (isolated molecules, 298.15 K, machine-learned potential, ±2 kJ/mol)

| radical | anion | electron affinity (kJ/mol) |
| --- | --- | --- |
| CC(C)[C](N)C(=O)NCCO | CC(C)[C-](N)C(=O)NCCO | 128 |
| CC(C)C([NH])C(=O)NCCO | CC(C)C([NH-])C(=O)NCCO | 182 |
| CC(C)C(N)C(=O)NCC[O] | CC(C)C(N)C(=O)NCC[O-] | 249 |
| CC(C)C(N)C(=O)[N]CCO | CC(C)C(N)C(=O)[N-]CCO | 311 |